# Enthalpies of homolysis of CS(=O)(=O)NCC=O (calculated, gas phase, 298.15 K, ±0.5 kcal/mol)

| bond | radicals formed | enthalpy of homolysis (kcal/mol) |
| --- | --- | --- |
| C-H | [CH2]S(=O)(=O)NCC=O + hydrogen atom ([H]) | 103.7 |
| N-H | CS(=O)(=O)[N]CC=O + hydrogen atom ([H]) | 102.2 |
| C-H | CS(=O)(=O)NC[C]=O + hydrogen atom ([H]) | 90.4 |
| C-N | CS([NH])(=O)=O + [CH2]C=O | 80.7 |
| C-H | CS(=O)(=O)N[CH]C=O + hydrogen atom ([H]) | 80.7 |
| C-C | [CH2]NS(C)(=O)=O + formyl radical ([CH]=O) | 78.4 |
| C-S | methyl radical ([CH3]) + O=CCN[S](=O)=O | 74.8 |
| N-S | C[S](=O)=O + [NH]CC=O | 74.6 |